**Tautomeric equilibria (calculated, isolated molecules, 298.15 K, from a machine-learned potential, ±1.5 kJ/mol)**

| tautomer A | tautomer B | ΔH (A to B) (kJ/mol) | ΔG (A to B) (kJ/mol) |
| --- | --- | --- | --- |
| CC(C)(C)CC(O)=S | CC(C)(C)CC(=O)S | -18.6 | -20.3 |
| CC(C)(C)C=C(O)S | CC(C)(C)CC(=O)S | -77.6 | -76.2 |
| CC(C)C=C(O)S | CC(C)CC(=O)S | -74.1 | -72.5 |
| CC(C)CC(O)=S | CC(C)CC(=O)S | -18.0 | -19.5 |